**Conformers of COCCC(=O)C(=O)CC(C)C (calculated, gas phase, atoms numbered as in the SMILES, hydrogens last, ±0.1 kcal/mol)**

| conformer | shape | relative energy (kcal/mol) |
| --- | --- | --- |
| 1 | C1-O2-C3-C4 175°; O2-C3-C4-C5 -57°; C3-C4-C5-O6 -75°; C4-C5-C7-O8 26°; C5-C7-C9-C10 74° | 0.00 |
| 2 | C1-O2-C3-C4 178°; O2-C3-C4-C5 -53°; C3-C4-C5-O6 -88°; C4-C5-C7-O8 37°; C5-C7-C9-C10 166° | 0.51 |
| 3 | C1-O2-C3-C4 172°; O2-C3-C4-C5 -71°; C3-C4-C5-O6 -22°; C4-C5-C7-O8 14°; C5-C7-C9-C10 74° | 0.85 |
| 4 | C1-O2-C3-C4 -180°; O2-C3-C4-C5 180°; C3-C4-C5-O6 0°; C4-C5-C7-O8 -1°; C5-C7-C9-C10 -173° | 0.90 |
| 5 | C1-O2-C3-C4 -176°; O2-C3-C4-C5 64°; C3-C4-C5-O6 51°; C4-C5-C7-O8 -19°; C5-C7-C9-C10 168° | 0.91 |